Electron affinities of radicals, computed (isolated molecules, 298.15 K, ±0.5 kcal/mol)

| radical | anion | electron affinity (kcal/mol) |
| --- | --- | --- |
| CC(=O)Oc1ccc(C[NH])o1 | CC(=O)Oc1ccc(C[NH-])o1 | 28.2 |
| CC(=O)Oc1ccc([S])o1 | CC(=O)Oc1ccc([S-])o1 | 52.9 |
| [CH2]C(=O)Oc1ccc(CN)o1 | [CH2-]C(=O)Oc1ccc(CN)o1 | 53.5 |
| [CH2]C(=O)Oc1ccc(S)o1 | [CH2-]C(=O)Oc1ccc(S)o1 | 56.2 |
| [CH2]C(=O)Oc1ccc(OS(=O)(=O)O)o1 | [CH2-]C(=O)Oc1ccc(OS(=O)(=O)O)o1 | 64.3 |